## Bond lengths and angles, calculated (gas phase, atoms numbered as in the SMILES, hydrogens last)

### CC(=O)C(=C=O)Cc1ccc(C)cc1

| bond | length (Å) |
| --- | --- |
| C1-C2 | 1.509 |
| C2=O3 | 1.216 |
| C2-C4 | 1.470 |
| C4=C5 | 1.326 |
| C5=O6 | 1.157 |
| C4-C7 | 1.514 |
| C7-C8 | 1.504 |
| C8:C9 | 1.393 |
| C9:C10 | 1.390 |
| C10:C11 | 1.394 |
| C11-C12 | 1.503 |
| C11:C13 | 1.394 |
| C13:C14 | 1.390 |
| C14:C8 | 1.394 |

| angle | value (degrees) |
| --- | --- |
| C1-C2-O3 | 122.1 |
| C1-C2-C4 | 118.5 |
| O3-C2-C4 | 119.4 |
| C2-C4-C5 | 119.2 |
| C2-C4-C7 | 119.8 |
| C5-C4-C7 | 120.9 |
| C4-C5-O6 | 178.6 |
| C4-C7-C8 | 112.4 |
| C7-C8-C9 | 120.7 |
| C7-C8-C14 | 120.9 |
| C9-C8-C14 | 118.4 |
| C8-C9-C10 | 120.8 |
| C9-C10-C11 | 121.0 |
| C10-C11-C12 | 121.1 |

### O=C(/C=C/O)CCCl

| bond | length (Å) |
| --- | --- |
| O1=C2 | 1.219 |
| C2-C3 | 1.465 |
| C3=C4 | 1.340 |
| C4-O5 | 1.345 |
| C2-C6 | 1.518 |
| C6-C7 | 1.512 |
| C7-Cl8 | 1.787 |

| angle | value (degrees) |
| --- | --- |
| O1-C2-C3 | 120.4 |
| O1-C2-C6 | 120.5 |
| C3-C2-C6 | 119.2 |
| C2-C3-C4 | 123.4 |
| C3-C4-O5 | 125.9 |
| C2-C6-C7 | 111.0 |
| C6-C7-Cl8 | 109.9 |

### C=C[C@@H](OC/C=C/Cl)P(C)C

| bond | length (Å) |
| --- | --- |
| C1=C2 | 1.332 |
| C2-C3 | 1.499 |
| C3-O4 | 1.417 |
| O4-C5 | 1.423 |
| C5-C6 | 1.496 |
| C6=C7 | 1.329 |
| C7-Cl8 | 1.725 |
| C3-P9 | 1.864 |
| P9-C10 | 1.835 |
| P9-C11 | 1.834 |

| angle | value (degrees) |
| --- | --- |
| C1-C2-C3 | 124.4 |
| C2-C3-O4 | 112.5 |
| C2-C3-P9 | 109.7 |
| O4-C3-P9 | 110.9 |
| C3-O4-C5 | 113.0 |
| O4-C5-C6 | 111.3 |
| C5-C6-C7 | 122.0 |
| C6-C7-Cl8 | 123.0 |
| C3-P9-C10 | 98.4 |
| C3-P9-C11 | 99.3 |
| C10-P9-C11 | 99.9 |

### C=C(C)/C=C/OCC(=C)S

| bond | length (Å) |
| --- | --- |
| C1=C2 | 1.341 |
| C2-C3 | 1.501 |
| C2-C4 | 1.460 |
| C4=C5 | 1.341 |
| C5-O6 | 1.356 |
| O6-C7 | 1.420 |
| C7-C8 | 1.496 |
| C8=C9 | 1.334 |
| C8-S10 | 1.763 |

| angle | value (degrees) |
| --- | --- |
| C1-C2-C3 | 121.2 |
| C1-C2-C4 | 120.0 |
| C3-C2-C4 | 118.9 |
| C2-C4-C5 | 123.0 |
| C4-C5-O6 | 127.3 |
| C5-O6-C7 | 116.1 |
| O6-C7-C8 | 108.4 |
| C7-C8-C9 | 121.9 |
| C7-C8-S10 | 117.1 |
| C9-C8-S10 | 120.8 |

### C=C(C)/C=C\OCC(=C)S

| bond | length (Å) |
| --- | --- |
| C1=C2 | 1.343 |
| C2-C3 | 1.502 |
| C2-C4 | 1.461 |
| C4=C5 | 1.340 |
| C5-O6 | 1.365 |
| O6-C7 | 1.423 |
| C7-C8 | 1.503 |
| C8=C9 | 1.335 |
| C8-S10 | 1.761 |

| angle | value (degrees) |
| --- | --- |
| C1-C2-C3 | 120.8 |
| C1-C2-C4 | 118.9 |
| C3-C2-C4 | 120.3 |
| C2-C4-C5 | 129.2 |
| C4-C5-O6 | 124.0 |
| C5-O6-C7 | 114.1 |
| O6-C7-C8 | 113.0 |
| C7-C8-C9 | 121.9 |
| C7-C8-S10 | 116.8 |
| C9-C8-S10 | 121.2 |

### COC(=O)C[C@@H](O)CN

| bond | length (Å) |
| --- | --- |
| C1-O2 | 1.433 |
| O2-C3 | 1.336 |
| C3=O4 | 1.211 |
| C3-C5 | 1.501 |
| C5-C6 | 1.523 |
| C6-O7 | 1.417 |
| C6-C8 | 1.516 |
| C8-N9 | 1.459 |

| angle | value (degrees) |
| --- | --- |
| C1-O2-C3 | 114.7 |
| O2-C3-O4 | 122.8 |
| O2-C3-C5 | 112.0 |
| O4-C3-C5 | 125.2 |
| C3-C5-C6 | 112.3 |
| C5-C6-O7 | 111.3 |
| C5-C6-C8 | 111.6 |
| O7-C6-C8 | 106.5 |
| C6-C8-N9 | 109.8 |